Computed positions (pm) and forces (nN, ±0.014), distorted molecules. Atoms in the order of the SMILES, hydrogens last

# CC(=O)CO/C=C\O

Energy above the relaxed shape: 160 zJ

atom x y z Fx Fy Fz
C1 -241.1 -34.8 -57.4 -1.405 -5.172 1.938
C2 -97.3 -32.3 -57.2 4.370 -0.632 -1.953
O3 -32.3 5.1 -153.2 -0.609 0.502 -0.137
C4 -20.6 -93.8 58.0 2.373 -1.694 -1.392
O5 124.3 -88.2 43.4 -1.650 4.640 1.536
C6 173.7 44.6 92.0 -4.373 -10.390 7.064
C7 220.4 130.8 14.8 0.595 1.606 -9.183
O8 215.2 125.5 -121.9 1.869 1.823 1.420
H9 -275.6 23.2 20.5 -1.509 2.588 2.570
H10 -276.2 -138.6 -25.3 0.787 1.675 -0.810
H11 -287.5 -12.1 -147.4 -0.741 0.967 -2.539
H12 -41.8 -200.7 60.5 -0.321 -0.139 -0.294
H13 -55.0 -56.4 150.0 -0.364 1.205 2.246
H14 177.6 51.4 203.3 -0.039 -0.139 -1.883
H15 267.5 211.4 51.1 2.423 4.647 1.766
H16 152.8 59.0 -146.7 -1.403 -1.486 -0.350

# CC#CCOCC1CCC1

Energy above the relaxed shape: 1016 zJ

atom x y z Fx Fy Fz
C1 -73.2 377.6 -258.8 11.313 -16.970 2.239
C2 -40.6 299.7 -124.0 -3.734 7.812 -12.685
C3 -1.7 264.6 -21.2 1.112 -5.224 9.435
C4 1.3 192.9 105.7 14.979 -3.158 -5.053
O5 36.8 42.8 92.5 -2.573 4.839 -1.757
C6 -83.3 -27.6 34.9 8.959 -8.196 26.442
C7 -37.6 -168.4 43.8 -2.511 -2.850 -4.953
C8 86.7 -204.5 -36.2 2.520 4.723 -4.705
C9 122.7 -315.5 51.6 -5.548 1.464 4.640
C10 23.3 -243.7 160.6 9.663 6.167 -13.649
H11 -131.4 446.4 -250.1 -10.498 12.908 2.414
H12 23.7 406.1 -298.9 -0.479 -0.145 -0.609
H13 -123.0 295.3 -310.9 0.570 0.812 -1.315
H14 -75.0 201.6 160.6 -9.816 1.077 6.243
H15 92.2 235.5 161.2 -2.052 -1.326 -0.623
H16 -114.7 15.3 -35.7 -7.290 8.778 -16.922
H17 -148.2 -24.2 134.0 -0.111 0.734 -3.803
H18 -127.6 -229.4 5.9 2.028 0.752 0.369
H19 59.2 -239.3 -133.6 0.467 0.322 -1.669
H20 169.4 -110.1 -48.8 -3.753 -4.407 1.018
H21 78.2 -408.0 34.4 -1.689 -2.421 -1.950
H22 215.7 -339.6 80.8 5.517 -0.105 1.698
H23 -29.6 -288.2 217.3 -10.937 -9.853 11.401
H24 81.3 -178.1 207.6 3.861 4.267 3.797

# C=CCC/C(=N/C)c1ccc(OC)cc1

Energy above the relaxed shape: 39 zJ

atom x y z Fx Fy Fz
C1 155.6 -252.4 -161.0 0.180 -0.007 -0.180
C2 195.6 -262.4 -34.4 -1.665 0.189 0.084
C3 96.1 -255.6 81.3 8.767 -1.881 2.984
C4 145.8 -147.7 183.4 -1.216 -0.026 -0.665
C5 144.8 -10.8 120.5 0.089 0.017 0.132
N6 255.7 51.6 111.0 -0.013 -0.033 0.024
C7 260.5 184.6 53.2 -0.024 0.015 -0.053
C8 12.5 36.9 70.8 -0.046 0.026 0.012
C9 -7.5 66.5 -63.6 0.018 -0.021 0.005
C10 -131.9 107.1 -111.5 -0.019 0.007 0.034
C11 -238.6 119.4 -22.9 -0.032 0.000 0.013
O12 -363.7 158.8 -58.1 0.014 -0.008 0.011
C13 -385.5 188.5 -194.6 -0.032 -0.011 0.013
C14 -220.3 89.9 112.4 0.013 0.002 0.020
C15 -96.5 48.2 158.0 0.016 -0.003 -0.013
H16 225.9 -256.9 -242.9 -0.003 0.002 -0.060
H17 50.9 -239.8 -185.7 0.053 0.002 -0.004
H18 301.4 -273.6 -13.0 -0.195 -0.002 0.335
H19 106.1 -352.9 136.2 -0.744 1.034 -0.724
H20 1.8 -240.4 50.5 -5.203 0.897 -1.736
H21 246.4 -166.2 220.7 -0.057 -0.339 -0.269
H22 77.1 -149.3 268.4 0.021 0.106 0.115
H23 327.1 245.5 114.1 0.011 0.008 0.009
H24 163.6 234.2 45.2 0.012 -0.007 0.005
H25 304.8 178.4 -46.4 0.005 0.008 0.006
H26 74.9 56.2 -132.8 0.012 0.003 -0.002
H27 -143.8 128.5 -216.5 0.003 0.005 -0.033
H28 -366.8 101.2 -257.3 0.005 -0.018 -0.023
H29 -489.8 217.1 -202.7 0.000 0.005 -0.004
H30 -322.3 271.0 -227.6 0.022 0.028 -0.016
H31 -304.3 100.2 179.5 0.004 -0.001 -0.013
H32 -83.9 25.4 263.0 0.001 0.000 -0.008

# CC(=O)N[C@@H]1C(=O)N[C@@H]1S(C)(=O)=O

Energy above the relaxed shape: 1655 zJ

atom x y z Fx Fy Fz
C1 216.3 227.5 26.4 -18.753 -0.750 13.866
C2 100.5 173.9 -42.4 2.062 2.331 -16.466
O3 89.5 182.3 -183.4 1.531 -0.669 11.354
N4 2.2 122.5 24.2 2.668 4.971 -5.793
C5 -94.0 62.3 -34.5 -15.681 -1.400 -13.807
C6 -253.5 72.9 35.4 5.948 -4.849 -0.674
O7 -313.1 153.5 100.6 0.221 -1.348 -1.458
N8 -263.5 -66.6 5.0 0.074 -3.004 -1.257
C9 -115.2 -92.7 -73.2 -2.974 2.861 11.174
S10 -11.7 -201.8 43.0 -21.993 8.714 16.034
C11 118.2 -202.3 -36.2 14.202 -6.286 2.052
O12 -102.9 -311.7 63.6 2.822 -2.853 -1.965
O13 -18.4 -120.4 190.9 3.501 -3.398 -9.247
H14 216.6 173.1 125.7 1.754 1.817 -1.577
H15 176.5 337.5 37.7 0.708 -2.641 1.342
H16 284.9 250.0 -24.2 17.067 2.663 -11.502
H17 18.9 91.2 105.0 2.677 -4.104 13.529
H18 -120.7 108.0 -159.1 2.014 -0.899 6.299
H19 -335.4 -145.5 35.8 3.091 3.782 -1.502
H20 -114.0 -154.6 -158.6 -0.781 0.610 -2.727
H21 157.6 -105.8 -32.0 1.562 2.174 -1.355
H22 125.0 -274.0 -110.3 -0.302 -0.747 -4.059
H23 185.1 -272.2 42.2 -1.418 3.027 -2.255